Calculated proton affinities (gas phase, 298.15 K, machine-learned potential, ±0.5 kcal/mol)

CC(C)(C)CCC=O:

{"ion_formed": "CC(C)(C)CCC=[OH+]", "atom": "O", "proton_affinity_kcal_per_mol": 190.8}

CN(C)N1CCCO1:

{"ion_formed": "C[NH+](C)N1CCCO1", "atom": "N", "proton_affinity_kcal_per_mol": 224.2}
{"ion_formed": "CN(C)[NH+]1CCCO1", "atom": "N", "proton_affinity_kcal_per_mol": 222.8}